# Computed bond strengths (isolated molecules, 298.15 K, ±0.02 eV)

## NC1CCC1CO

| bond | radicals formed | bond dissociation enthalpy (eV) |
| --- | --- | --- |
| C-N | [NH2] + OCC1[CH]CC1 | 3.919 |
| C-C | NC1[CH]CC1 + [CH2]O | 3.895 |
| C-O | [CH2]C1CCC1N + [OH] | 4.076 |
| N-H | [NH]C1CCC1CO + [H] | 4.322 |
| C-H | N[C]1CCC1CO + [H] | 4.031 |
| C-H | NC1[CH]CC1CO + [H] | 4.366 |
| C-H | NC1C[CH]C1CO + [H] | 4.354 |
| C-H | NC1CC[C]1CO + [H] | 4.321 |
| C-H | NC1CCC1[CH]O + [H] | 4.077 |
| O-H | NC1CCC1C[O] + [H] | 4.580 |

## NC1CCCC1C(F)F

| bond | radicals formed | bond dissociation enthalpy (eV) |
| --- | --- | --- |
| C-N | [NH2] + FC(F)C1[CH]CCC1 | 3.656 |
| C-C | NC1[CH]CCC1 + F[CH]F | 4.079 |
| C-F | NC1CCCC1[CH]F + [F] | 5.282 |
| N-H | [NH]C1CCCC1C(F)F + [H] | 4.371 |
| C-H | N[C]1CCCC1C(F)F + [H] | 3.867 |
| C-H | NC1[CH]CCC1C(F)F + [H] | 4.215 |
| C-H | NC1C[CH]CC1C(F)F + [H] | 4.201 |
| C-H | NC1CC[CH]C1C(F)F + [H] | 4.253 |
| C-H | NC1CCC[C]1C(F)F + [H] | 4.216 |
| C-H | NC1CCCC1[C](F)F + [H] | 4.401 |

## NC1CCCC2CCC12

| bond | radicals formed | bond dissociation enthalpy (eV) |
| --- | --- | --- |
| C-N | [NH2] + [CH]1CCCC2CCC12 | 3.656 |
| N-H | [NH]C1CCCC2CCC12 + [H] | 4.370 |
| C-H | N[C]1CCCC2CCC12 + [H] | 3.874 |
| C-H | NC1[CH]CCC2CCC12 + [H] | 4.317 |
| C-H | NC1C[CH]CC2CCC12 + [H] | 4.311 |
| C-H | NC1CC[CH]C2CCC12 + [H] | 4.228 |
| C-H | NC1CCC[C]2CCC21 + [H] | 4.245 |
| C-H | NC1CCCC2[CH]CC12 + [H] | 4.413 |
| C-H | NC1CCCC2C[CH]C12 + [H] | 4.374 |
| C-H | NC1CCCC2CC[C]12 + [H] | 4.274 |

## NC1CCCCCC1

| bond | radicals formed | bond dissociation enthalpy (eV) |
| --- | --- | --- |
| C-N | [NH2] + [CH]1CCCCCC1 | 3.633 |
| N-H | [NH]C1CCCCCC1 + [H] | 4.344 |
| C-H | N[C]1CCCCCC1 + [H] | 3.882 |
| C-H | NC1[CH]CCCCC1 + [H] | 4.217 |
| C-H | NC1C[CH]CCCC1 + [H] | 4.160 |
| C-H | NC1CC[CH]CCC1 + [H] | 4.166 |

## NC1CCCCCS1

| bond | radicals formed | bond dissociation enthalpy (eV) |
| --- | --- | --- |
| C-N | [NH2] + [CH]1CCCCCS1 | 3.453 |
| N-H | [NH]C1CCCCCS1 + [H] | 4.350 |
| C-H | N[C]1CCCCCS1 + [H] | 3.824 |
| C-H | NC1[CH]CCCCS1 + [H] | 4.168 |
| C-H | NC1C[CH]CCCS1 + [H] | 4.186 |
| C-H | NC1CC[CH]CCS1 + [H] | 4.208 |
| C-H | NC1CCC[CH]CS1 + [H] | 4.181 |
| C-H | NC1CCCC[CH]S1 + [H] | 4.060 |

## NC1CCCCNC1

| bond | radicals formed | bond dissociation enthalpy (eV) |
| --- | --- | --- |
| C-N | [NH2] + [CH]1CCCCNC1 | 3.672 |
| N-H | [NH]C1CCCCNC1 + [H] | 4.342 |
| C-H | N[C]1CCCCNC1 + [H] | 3.909 |
| C-H | NC1[CH]CCCNC1 + [H] | 4.193 |
| C-H | NC1C[CH]CCNC1 + [H] | 4.249 |
| C-H | NC1CC[CH]CNC1 + [H] | 4.190 |
| C-H | NC1CCC[CH]NC1 + [H] | 3.916 |
| N-H | NC1CCCC[N]C1 + [H] | 4.104 |
| C-H | NC1[CH]NCCCC1 + [H] | 3.965 |

## NC1CCCCS1

| bond | radicals formed | bond dissociation enthalpy (eV) |
| --- | --- | --- |
| C-N | [NH2] + [CH]1CCCCS1 | 3.545 |
| N-H | [NH]C1CCCCS1 + [H] | 4.338 |
| C-H | N[C]1CCCCS1 + [H] | 3.902 |
| C-H | NC1[CH]CCCS1 + [H] | 4.281 |
| C-H | NC1C[CH]CCS1 + [H] | 4.293 |
| C-H | NC1CC[CH]CS1 + [H] | 4.268 |
| C-H | NC1CCC[CH]S1 + [H] | 4.066 |

## NC1CCCNCCC1

| bond | radicals formed | bond dissociation enthalpy (eV) |
| --- | --- | --- |
| C-N | [NH2] + [CH]1CCCNCCC1 | 3.653 |
| N-H | [NH]C1CCCNCCC1 + [H] | 4.335 |
| C-H | N[C]1CCCNCCC1 + [H] | 3.843 |
| C-H | NC1[CH]CCNCCC1 + [H] | 4.139 |
| C-H | NC1C[CH]CNCCC1 + [H] | 4.102 |
| C-H | NC1CC[CH]NCCC1 + [H] | 3.892 |
| N-H | NC1CCC[N]CCC1 + [H] | 4.071 |